Molecules in contact (calculated, gas phase, best geometry found, against the relaxed molecules far apart, machine-learned potential, ±0.004 eV):

pair	binding energy (eV)
CCC(F)(F)F with c1ccsc1	0.165
C[P@@H]N(C)C with CSC	0.173
C=C(Br)C1CC1 with F	0.213
C#CCSCCl with CC(=O)O	0.265